Bond lengths and angles (computed, isolated molecules, atoms numbered as in the SMILES, hydrogens last)

CC(C)(C)[C@@H]1c2cc(CN)cnc2C[C@]1(S)OC(F)(F)F

| bond | length (Å) |
| --- | --- |
| C1-C2 | 1.532 |
| C2-C3 | 1.532 |
| C2-C4 | 1.528 |
| C2-C5 | 1.560 |
| C5-C6 | 1.512 |
| C6:C7 | 1.383 |
| C7:C8 | 1.397 |
| C8-C9 | 1.505 |
| C9-N10 | 1.462 |
| C8:C11 | 1.391 |
| C11:N12 | 1.341 |
| N12:C13 | 1.324 |
| C13-C14 | 1.499 |
| C14-C15 | 1.538 |
| C15-S16 | 1.824 |
| C15-O17 | 1.437 |
| O17-C18 | 1.339 |
| C18-F19 | 1.336 |
| C18-F20 | 1.340 |
| C18-F21 | 1.323 |
| C15-C5 | 1.568 |
| C13:C6 | 1.395 |

| angle | value (degrees) |
| --- | --- |
| C1-C2-C3 | 106.7 |
| C1-C2-C4 | 110.4 |
| C1-C2-C5 | 110.6 |
| C3-C2-C4 | 108.0 |
| C3-C2-C5 | 108.1 |
| C4-C2-C5 | 112.8 |
| C2-C5-C6 | 114.0 |
| C2-C5-C15 | 118.1 |
| C6-C5-C15 | 99.6 |
| C5-C6-C7 | 130.4 |
| C5-C6-C13 | 111.3 |
| C7-C6-C13 | 118.3 |
| C6-C7-C8 | 118.0 |
| C7-C8-C9 | 120.9 |

OOCCOC(F)(F)F

| bond | length (Å) |
| --- | --- |
| O1-O2 | 1.455 |
| O2-C3 | 1.410 |
| C3-C4 | 1.505 |
| C4-O5 | 1.435 |
| O5-C6 | 1.335 |
| C6-F7 | 1.320 |
| C6-F8 | 1.340 |
| C6-F9 | 1.339 |

| angle | value (degrees) |
| --- | --- |
| O1-O2-C3 | 105.6 |
| O2-C3-C4 | 113.7 |
| C3-C4-O5 | 107.3 |
| C4-O5-C6 | 115.0 |
| O5-C6-F7 | 108.5 |
| O5-C6-F8 | 112.6 |
| O5-C6-F9 | 112.6 |
| F7-C6-F8 | 108.2 |
| F7-C6-F9 | 108.4 |
| F8-C6-F9 | 106.4 |

C[Si](C)(C)C1=NOCC1

| bond | length (Å) |
| --- | --- |
| C1-Si2 | 1.867 |
| Si2-C3 | 1.857 |
| Si2-C4 | 1.867 |
| Si2-C5 | 1.875 |
| C5=N6 | 1.283 |
| N6-O7 | 1.407 |
| O7-C8 | 1.439 |
| C8-C9 | 1.520 |
| C9-C5 | 1.514 |

| angle | value (degrees) |
| --- | --- |
| C1-Si2-C3 | 111.3 |
| C1-Si2-C4 | 109.6 |
| C1-Si2-C5 | 107.9 |
| C3-Si2-C4 | 111.5 |
| C3-Si2-C5 | 109.1 |
| C4-Si2-C5 | 107.3 |
| Si2-C5-N6 | 119.8 |
| Si2-C5-C9 | 127.9 |
| N6-C5-C9 | 112.3 |
| C5-N6-O7 | 110.3 |
| N6-O7-C8 | 108.1 |
| O7-C8-C9 | 104.9 |
| C8-C9-C5 | 99.9 |

COC(=O)[C@@H]1CO[C@@H](NS(=O)(=O)[C@@]2(Br)CCCO[C@H]2CN)CCS1

| bond | length (Å) |
| --- | --- |
| C1-O2 | 1.434 |
| O2-C3 | 1.337 |
| C3=O4 | 1.204 |
| C3-C5 | 1.512 |
| C5-C6 | 1.522 |
| C6-O7 | 1.417 |
| O7-C8 | 1.411 |
| C8-N9 | 1.451 |
| N9-S10 | 1.618 |
| S10=O11 | 1.431 |
| S10=O12 | 1.426 |
| S10-C13 | 1.812 |
| C13-Br14 | 1.955 |
| C13-C15 | 1.525 |
| C15-C16 | 1.524 |
| C16-C17 | 1.516 |
| C17-O18 | 1.422 |
| O18-C19 | 1.420 |
| C19-C20 | 1.527 |
| C20-N21 | 1.456 |
| C8-C22 | 1.523 |
| C22-C23 | 1.524 |
| C23-S24 | 1.812 |
| S24-C5 | 1.823 |
| C19-C13 | 1.547 |

| angle | value (degrees) |
| --- | --- |
| C1-O2-C3 | 114.3 |
| O2-C3-O4 | 124.2 |
| O2-C3-C5 | 111.6 |
| O4-C3-C5 | 124.3 |
| C3-C5-C6 | 110.0 |
| C3-C5-S24 | 107.1 |
| C6-C5-S24 | 113.3 |
| C5-C6-O7 | 112.0 |
| C6-O7-C8 | 114.7 |
| O7-C8-N9 | 108.7 |
| O7-C8-C22 | 110.9 |
| N9-C8-C22 | 110.0 |
| C8-N9-S10 | 123.7 |
| N9-S10-O11 | 105.7 |

COC(=O)[C@@H]1CO[C@@H](NS(=O)(=O)[C@]2(Br)CCCO[C@H]2CN)CCS1

| bond | length (Å) |
| --- | --- |
| C1-O2 | 1.433 |
| O2-C3 | 1.337 |
| C3=O4 | 1.207 |
| C3-C5 | 1.510 |
| C5-C6 | 1.551 |
| C6-O7 | 1.405 |
| O7-C8 | 1.428 |
| C8-N9 | 1.444 |
| N9-S10 | 1.605 |
| S10=O11 | 1.427 |
| S10=O12 | 1.430 |
| S10-C13 | 1.821 |
| C13-Br14 | 1.949 |
| C13-C15 | 1.534 |
| C15-C16 | 1.521 |
| C16-C17 | 1.514 |
| C17-O18 | 1.420 |
| O18-C19 | 1.413 |
| C19-C20 | 1.528 |
| C20-N21 | 1.466 |
| C8-C22 | 1.522 |
| C22-C23 | 1.522 |
| C23-S24 | 1.815 |
| S24-C5 | 1.811 |
| C19-C13 | 1.548 |

| angle | value (degrees) |
| --- | --- |
| C1-O2-C3 | 114.5 |
| O2-C3-O4 | 123.8 |
| O2-C3-C5 | 111.5 |
| O4-C3-C5 | 124.7 |
| C3-C5-C6 | 112.3 |
| C3-C5-S24 | 108.8 |
| C6-C5-S24 | 114.6 |
| C5-C6-O7 | 113.5 |
| C6-O7-C8 | 116.8 |
| O7-C8-N9 | 106.0 |
| O7-C8-C22 | 114.3 |
| N9-C8-C22 | 110.2 |
| C8-N9-S10 | 124.3 |
| N9-S10-O11 | 108.2 |

CCOC[C@H]1CC[C@@H](/C=C/[C@@H]2C[C@H](N)CCO2)CC1

| bond | length (Å) |
| --- | --- |
| C1-C2 | 1.509 |
| C2-O3 | 1.410 |
| O3-C4 | 1.412 |
| C4-C5 | 1.516 |
| C5-C6 | 1.527 |
| C6-C7 | 1.528 |
| C7-C8 | 1.529 |
| C8-C9 | 1.505 |
| C9=C10 | 1.331 |
| C10-C11 | 1.495 |
| C11-C12 | 1.528 |
| C12-C13 | 1.527 |
| C13-N14 | 1.459 |
| C13-C15 | 1.520 |
| C15-C16 | 1.518 |
| C16-O17 | 1.416 |
| C8-C18 | 1.535 |
| C18-C19 | 1.524 |
| C19-C5 | 1.527 |
| O17-C11 | 1.414 |

| angle | value (degrees) |
| --- | --- |
| C1-C2-O3 | 108.4 |
| C2-O3-C4 | 112.0 |
| O3-C4-C5 | 109.5 |
| C4-C5-C6 | 111.7 |
| C4-C5-C19 | 111.9 |
| C6-C5-C19 | 110.2 |
| C5-C6-C7 | 111.5 |
| C6-C7-C8 | 112.9 |
| C7-C8-C9 | 115.0 |
| C7-C8-C18 | 109.8 |
| C9-C8-C18 | 110.4 |
| C8-C9-C10 | 126.8 |
| C9-C10-C11 | 124.7 |
| C10-C11-C12 | 111.5 |